Calculated positions (Å), displacements from the relaxed shape (Å), forces (eV/Å, ±0.009) and work on the way back, half of force times distance (eV), distorted molecules. Atoms in the order of the SMILES, hydrogens last

# CSC#CCc1ccc(C#N)cc1

Positions:
C1 2.375 3.761 -0.405
S2 0.898 3.895 -1.438
C3 -0.090 2.767 -0.671
C4 -0.830 1.965 -0.145
C5 -1.690 0.956 0.472
C6 -1.122 -0.437 0.320
C7 -0.272 -0.959 1.293
C8 0.279 -2.223 1.149
C9 -0.023 -2.981 0.017
C10 0.539 -4.292 -0.134
N11 0.994 -5.352 -0.250
C12 -0.875 -2.469 -0.963
C13 -1.416 -1.202 -0.807
H14 3.014 4.368 -0.777
H15 2.147 4.047 0.617
H16 2.767 2.749 -0.441
H17 -2.677 1.005 0.010
H18 -1.824 1.185 1.530
H19 -0.038 -0.370 2.170
H20 0.937 -2.627 1.904
H21 -1.105 -3.064 -1.835
H22 -2.073 -0.803 -1.569

Displacements:
C1 0.000 0.000 0.000
S2 0.000 0.000 0.000
C3 0.000 0.000 0.000
C4 0.000 0.000 0.000
C5 0.000 0.000 0.000
C6 0.000 0.000 0.000
C7 0.000 0.000 0.000
C8 0.000 0.000 0.000
C9 0.000 0.000 0.000
C10 0.000 0.000 0.000
N11 0.000 0.000 0.000
C12 0.000 0.000 0.000
C13 0.000 0.000 0.000
H14 -0.088 -0.083 0.050
H15 0.000 0.000 0.000
H16 0.000 0.000 0.000
H17 0.000 0.000 0.000
H18 0.000 0.000 0.000
H19 0.000 0.000 0.000
H20 0.000 0.000 0.000
H21 0.000 0.000 0.000
H22 0.000 0.000 0.000

Forces:
C1 -4.096 -3.948 2.455
S2 -0.063 -0.043 0.023
C3 -0.058 -0.050 0.014
C4 0.050 0.055 -0.034
C5 0.008 -0.004 0.016
C6 0.002 -0.003 -0.001
C7 -0.011 0.010 -0.003
C8 0.001 -0.002 -0.013
C9 -0.008 -0.002 0.008
C10 0.007 -0.017 0.000
N11 -0.009 0.021 -0.003
C12 0.013 -0.007 -0.003
C13 -0.016 -0.005 -0.020
H14 4.318 4.117 -2.522
H15 -0.062 -0.080 0.009
H16 -0.078 -0.043 0.046
H17 -0.013 -0.005 -0.009
H18 -0.002 0.002 0.003
H19 0.001 0.001 0.005
H20 0.001 -0.006 0.005
H21 0.000 0.008 0.008
H22 0.014 -0.001 0.016

Work:
C1 0.000
S2 0.000
C3 0.000
C4 0.000
C5 0.000
C6 0.000
C7 0.000
C8 0.000
C9 0.000
C10 0.000
N11 0.000
C12 0.000
C13 0.000
H14 0.424
H15 0.000
H16 0.000
H17 0.000
H18 0.000
H19 0.000
H20 0.000
H21 0.000
H22 0.000

Sum of the work: 0.424 eV. Energy above the relaxed shape: 0.372 eV

# COc1ccc(-c2cc([S@@](C)=O)no2)cc1

Positions:
C1 -0.116 4.143 3.498
O2 -0.606 3.871 2.208
C3 -0.319 2.808 1.633
C4 0.476 1.769 2.114
C5 0.737 0.607 1.371
C6 0.179 0.408 0.101
C7 0.377 -0.752 -0.678
C8 -0.105 -1.137 -1.918
C9 0.479 -2.441 -2.016
S10 0.400 -3.436 -3.562
C11 -0.093 -5.025 -2.627
O12 -0.665 -2.955 -4.205
N13 1.219 -2.888 -0.947
O14 1.095 -1.706 -0.165
C15 -0.649 1.520 -0.398
C16 -0.832 2.673 0.311
H17 -0.466 3.319 4.290
H18 1.104 4.136 3.502
H19 -0.384 5.035 3.790
H20 0.910 1.831 3.132
H21 1.272 -0.209 1.834
H22 -0.632 -0.621 -2.646
H23 -0.304 -5.730 -3.416
H24 0.627 -5.216 -1.840
H25 -1.063 -4.770 -2.134
H26 -1.039 1.336 -1.331
H27 -1.429 3.396 -0.150

Displacements:
C1 -0.067 0.029 -0.025
O2 -0.017 -0.063 -0.019
C3 -0.010 0.038 0.038
C4 0.004 0.020 -0.018
C5 0.044 0.016 -0.020
C6 0.034 -0.031 -0.021
C7 0.010 0.020 -0.023
C8 -0.067 0.033 -0.022
C9 -0.044 0.019 -0.001
S10 0.003 0.046 -0.085
C11 0.069 -0.074 -0.018
O12 0.081 -0.019 0.034
N13 0.010 -0.065 0.016
O14 -0.017 0.037 -0.078
C15 -0.012 0.046 0.008
C16 0.029 0.048 -0.008
H17 -0.050 -0.032 0.078
H18 0.063 0.044 0.001
H19 0.001 -0.057 -0.061
H20 -0.001 -0.006 0.019
H21 -0.027 -0.010 0.025
H22 0.013 0.039 -0.026
H23 -0.020 0.000 -0.059
H24 0.031 0.008 0.038
H25 0.046 -0.048 -0.007
H26 0.033 -0.038 0.060
H27 0.034 -0.034 -0.072

Forces:
C1 4.028 -6.354 0.479
O2 -1.357 5.175 3.111
C3 1.321 -4.849 -3.681
C4 0.526 -0.162 1.094
C5 -0.718 -0.210 -0.395
C6 -1.008 3.495 1.173
C7 -1.006 -0.587 -1.884
C8 2.140 -2.007 1.631
C9 0.965 -1.662 -0.108
S10 8.612 -4.458 7.197
C11 -1.202 2.098 -0.066
O12 -9.286 3.944 -6.048
N13 -2.401 3.210 -2.358
O14 1.731 -1.301 2.638
C15 2.513 -2.115 2.160
C16 0.454 -1.502 0.411
H17 0.686 1.725 -1.763
H18 -2.820 -0.163 -0.077
H19 -1.779 4.538 1.198
H20 -0.365 -0.025 -0.833
H21 0.266 0.127 0.002
H22 -0.898 0.692 -1.012
H23 0.469 -0.577 0.096
H24 0.295 -0.452 -0.367
H25 0.679 -0.103 -0.402
H26 -1.102 0.212 -2.019
H27 -0.741 1.311 -0.173

Work:
C1 0.233
O2 0.181
C3 0.169
C4 0.010
C5 0.014
C6 0.084
C7 -0.011
C8 0.123
C9 0.037
S10 0.395
C11 0.119
O12 0.516
N13 0.135
O14 0.142
C15 0.055
C16 0.031
H17 0.114
H18 0.092
H19 0.167
H20 0.008
H21 0.004
H22 -0.021
H23 0.008
H24 0.004
H25 -0.019
H26 0.083
H27 0.029

Sum of the work: 2.700 eV. Energy above the relaxed shape: 2.578 eV

# C=C[C@@H](CC)OC/C=C/C#CC

Positions:
C1 -2.757 2.960 0.649
C2 -1.660 2.554 0.013
C3 -1.571 1.290 -0.788
C4 -1.242 1.567 -2.245
C5 -1.222 0.303 -3.091
O6 -0.539 0.449 -0.287
C7 -0.859 -0.141 0.950
C8 0.269 -0.992 1.425
C9 1.424 -1.145 0.765
C10 2.494 -1.958 1.241
C11 3.423 -2.634 1.616
C12 4.573 -3.384 2.001
H13 -2.782 3.889 1.200
H14 -3.665 2.370 0.626
H15 -0.753 3.149 0.048
H16 -2.531 0.757 -0.725
H17 -0.272 2.066 -2.283
H18 -1.981 2.272 -2.628
H19 -0.984 0.533 -4.129
H20 -2.194 -0.190 -3.073
H21 -0.481 -0.400 -2.717
H22 -1.766 -0.753 0.850
H23 -1.080 0.627 1.702
H24 0.114 -1.500 2.369
H25 1.564 -0.628 -0.175
H26 4.226 -4.122 2.876
H27 4.942 -4.053 1.266
H28 5.344 -2.824 2.463

Displacements:
C1 0.000 0.000 0.000
C2 0.000 0.000 0.000
C3 0.000 0.000 0.000
C4 0.000 0.000 0.000
C5 0.000 0.000 0.000
O6 0.000 0.000 0.000
C7 0.000 0.000 0.000
C8 0.000 0.000 0.000
C9 0.000 0.000 0.000
C10 0.000 0.000 0.000
C11 0.000 0.000 0.000
C12 0.032 0.066 -0.079
H13 0.000 0.000 0.000
H14 0.000 0.000 0.000
H15 0.000 0.000 0.000
H16 0.000 0.000 0.000
H17 0.000 0.000 0.000
H18 0.000 0.000 0.000
H19 0.000 0.000 0.000
H20 0.000 0.000 0.000
H21 0.000 0.000 0.000
H22 0.000 0.000 0.000
H23 0.000 0.000 0.000
H24 0.000 0.000 0.000
H25 0.000 0.000 0.000
H26 0.000 0.000 0.000
H27 0.000 0.000 0.000
H28 0.000 0.000 0.000

Forces:
C1 0.029 -0.019 -0.023
C2 -0.020 0.027 0.015
C3 -0.044 -0.018 0.002
C4 -0.032 0.010 0.007
C5 -0.003 -0.022 0.004
O6 0.016 -0.012 0.005
C7 -0.003 0.009 0.027
C8 0.007 0.026 -0.043
C9 -0.045 -0.038 0.060
C10 -0.061 0.022 0.000
C11 -0.462 0.793 -0.655
C12 -1.341 -2.674 3.144
H13 -0.002 -0.001 -0.001
H14 -0.003 0.000 0.002
H15 -0.001 -0.003 0.001
H16 0.020 0.013 -0.003
H17 0.021 0.010 -0.003
H18 0.011 -0.007 0.003
H19 0.004 0.006 -0.007
H20 0.007 0.006 0.003
H21 -0.005 0.004 -0.003
H22 0.000 -0.001 -0.006
H23 0.003 -0.001 -0.010
H24 0.001 -0.013 0.012
H25 0.007 -0.005 -0.001
H26 0.703 1.405 -1.679
H27 0.419 -0.266 -0.921
H28 0.771 0.754 0.068

Work:
C1 0.000
C2 0.000
C3 0.000
C4 0.000
C5 0.000
O6 0.000
C7 0.000
C8 0.000
C9 0.000
C10 0.000
C11 0.000
C12 0.234
H13 0.000
H14 0.000
H15 0.000
H16 0.000
H17 0.000
H18 0.000
H19 0.000
H20 0.000
H21 0.000
H22 0.000
H23 0.000
H24 0.000
H25 0.000
H26 0.000
H27 0.000
H28 0.000

Sum of the work: 0.234 eV. Energy above the relaxed shape: 0.259 eV

# O=[N+]([O-])[C@@H]1C=CC2=CC=C[C@@H]21

Positions:
O1 1.149 -0.981 2.836
N2 0.567 -0.943 1.748
O3 0.346 -1.883 0.997
C4 -0.064 0.370 1.390
C5 -1.565 0.236 1.220
C6 -1.908 0.138 -0.057
C7 -0.745 0.231 -0.925
C8 -0.279 -0.332 -2.010
C9 1.178 -0.236 -1.994
C10 1.630 0.303 -0.787
C11 0.402 0.757 -0.103
H12 0.282 1.042 2.150
H13 -2.225 0.254 2.106
H14 -2.911 -0.027 -0.341
H15 -0.816 -0.813 -2.827
H16 1.892 -0.586 -2.729
H17 2.625 0.498 -0.513
H18 0.372 1.852 -0.113

Displacements:
O1 -0.012 -0.002 0.015
N2 0.020 -0.003 -0.017
O3 -0.033 -0.006 -0.010
C4 -0.021 -0.026 0.025
C5 -0.021 -0.033 -0.012
C6 0.008 -0.017 0.002
C7 -0.004 -0.003 -0.023
C8 -0.022 -0.021 0.027
C9 -0.029 0.010 -0.021
C10 0.021 0.008 0.014
C11 0.012 -0.004 -0.037
H12 -0.010 -0.033 0.010
H13 -0.028 0.022 0.016
H14 0.015 -0.010 0.058
H15 0.002 -0.003 -0.015
H16 0.029 0.011 0.025
H17 -0.001 -0.003 -0.003
H18 0.001 -0.004 -0.007

Forces:
O1 -0.028 -0.235 -0.887
N2 -0.814 -0.331 0.762
O3 0.560 0.245 0.375
C4 0.470 0.187 -1.748
C5 0.566 0.320 1.796
C6 0.114 0.078 -0.584
C7 -0.594 0.671 2.321
C8 0.841 -0.859 -2.765
C9 1.601 0.400 1.696
C10 -2.079 -0.978 -2.241
C11 -0.755 0.150 1.852
H12 0.011 0.335 0.296
H13 0.360 -0.164 -0.779
H14 -0.806 -0.106 -0.556
H15 0.029 0.059 0.431
H16 -0.420 -0.049 -0.228
H17 0.952 0.224 0.254
H18 -0.006 0.052 0.004

Work:
O1 0.006
N2 0.014
O3 0.012
C4 0.029
C5 0.022
C6 0.001
C7 0.027
C8 0.038
C9 0.039
C10 0.041
C11 0.039
H12 0.004
H13 0.013
H14 0.022
H15 0.003
H16 0.009
H17 0.001
H18 0.000

Sum of the work: 0.320 eV. Energy above the relaxed shape: 0.322 eV